**Bonds broken and formed, calculated (isolated molecules, 298.15 K, bond dissociation enthalpies in kJ/mol, ±2 kJ/mol)**

NC(=O)C1CNC1=O + hydrogen bromide, Br -> NC(=O)C1C(=O)NC1Br + hydrogen, [H][H]: ΔH 53.2 kJ/mol
  broken: C-H in NC(=O)C1CNC1=O 417.8, Br-H in hydrogen bromide, Br 364.7
  formed: C-Br in NC(=O)C1C(=O)NC1Br 293.9, H-H in hydrogen, [H][H] 435.4